Conformers (calculated, isolated molecules, atoms numbered as in the SMILES, hydrogens last, from a machine-learned potential, ±0.4 kJ/mol)

FC(F)(F)[C@]1(Oc2ccccc2)CCC[C@@H]2COC[C@@H]21:

conformer: shape | ΔE (kJ/mol)
1: F1-C2-C5-O6 -73°; C2-C5-O6-C7 61°; C5-O6-C7-C8 -100°; C2 on C5 equatorial; O6 on C5 axial; C17 on C16 equatorial; C19 on C20 axial | 0.00
2: F1-C2-C5-O6 -178°; C2-C5-O6-C7 -105°; C5-O6-C7-C8 56°; C2 on C5 equatorial; O6 on C5 axial; C17 on C16 equatorial; C19 on C20 axial | 1.04
3: F1-C2-C5-O6 -64°; C2-C5-O6-C7 177°; C5-O6-C7-C8 -93°; C2 on C5 equatorial; O6 on C5 axial; C17 on C16 equatorial; C19 on C20 axial | 13.28
4: F1-C2-C5-O6 -71°; C2-C5-O6-C7 66°; C5-O6-C7-C8 90° | 15.07

FC(F)(F)[C@]1(Oc2cccnc2)NCC[C@H]2NCCCOC[C@@H]21:

1: F1-C2-C5-O6 -55°; C2-C5-O6-C7 -171°; C5-O6-C7-C8 -94°; C2 on C5 axial; O6 on C5 equatorial; N17 on C16 equatorial; C22 on C23 equatorial | 0.00
2: F1-C2-C5-O6 63°; C2-C5-O6-C7 169°; C5-O6-C7-C8 -117°; C2 on C5 axial; O6 on C5 equatorial; N17 on C16 equatorial; C22 on C23 equatorial | 2.69
3: F1-C2-C5-O6 -59°; C2-C5-O6-C7 167°; C5-O6-C7-C8 52°; C2 on C5 axial; O6 on C5 equatorial; N17 on C16 equatorial; C22 on C23 equatorial | 3.31
4: F1-C2-C5-O6 -50°; C2-C5-O6-C7 -165°; C5-O6-C7-C8 -93°; C2 on C5 axial; O6 on C5 equatorial; N17 on C16 equatorial; C22 on C23 equatorial | 9.12
5: F1-C2-C5-O6 -171°; C2-C5-O6-C7 -87°; C5-O6-C7-C8 105°; C2 on C5 axial; O6 on C5 equatorial; N17 on C16 equatorial; C22 on C23 equatorial | 10.93

FC(F)(F)[C@]1(Oc2cccnc2)NCC[C@@H]2NCCCOC[C@H]21:

1: F1-C2-C5-O6 -164°; C2-C5-O6-C7 -84°; C5-O6-C7-C8 102°; hydrogen bond N17-H···O21 2.25 Å | 0.00
2: F1-C2-C5-O6 74°; C2-C5-O6-C7 -83°; C5-O6-C7-C8 -81°; hydrogen bond N17-H···O21 2.25 Å | 1.04
3: F1-C2-C5-O6 -58°; C2-C5-O6-C7 -179°; C5-O6-C7-C8 57° | 2.42
4: F1-C2-C5-O6 -58°; C2-C5-O6-C7 -179°; C5-O6-C7-C8 39°; hydrogen bond N17-H···O21 2.27 Å | 4.37
5: F1-C2-C5-O6 63°; C2-C5-O6-C7 -179°; C5-O6-C7-C8 -146°; hydrogen bond N17-H···O21 2.28 Å | 5.28

FC(F)(F)[C@]1(S)NCCO1:

1: F1-C2-C5-S6 -63°; C2-C5-S6-H11 -62° | 0.00
2: F1-C2-C5-S6 66°; C2-C5-S6-H11 -54° | 3.17
3: F1-C2-C5-S6 60°; C2-C5-S6-H11 -73° | 3.18
4: F1-C2-C5-S6 -54°; C2-C5-S6-H11 -155° | 9.04

FC(F)(F)[C@]12CC[C@H](C[C@H]3CCCCCN3)[C@@]1(Br)S2:

1: F1-C2-C5-C6 56°; C7-C8-C9-C10 -46°; C8-C9-C10-C11 173° | 0.00
2: F1-C2-C5-C6 -176°; C7-C8-C9-C10 -64°; C8-C9-C10-C11 94° | 3.31
3: F1-C2-C5-C6 -55°; C7-C8-C9-C10 -64°; C8-C9-C10-C11 89° | 9.41
4: F1-C2-C5-C6 61°; C7-C8-C9-C10 165°; C8-C9-C10-C11 167° | 10.12
5: F1-C2-C5-C6 -177°; C7-C8-C9-C10 -46°; C8-C9-C10-C11 157° | 10.25

FC(F)(F)[C@]12CC[C@H]1SCNC2:

1: F1-C2-C5-C6 176°; C2 on C5 axial; C6 on C5 axial; C7 on C8 axial | 0.00
2: F1-C2-C5-C6 51° | 16.13
3: F1-C2-C5-C6 -72° | 19.56